A relaxed molecule, computed positions (Å). Atoms in no particular order

18
C6H7N3O2
H 2.014 0.237 1.209
H 1.408 2.591 0.522
H -0.408 -2.499 0.651
H -1.611 3.005 -1.548
H 1.027 -2.010 2.499
O -2.985 0.420 -2.112
C 0.808 1.740 0.230
N -0.776 -0.330 -0.559
O -2.355 2.556 -1.983
N -0.270 1.998 -0.515
C 0.565 -2.020 0.509
N 1.496 -2.173 1.618
C 1.144 0.453 0.612
C 0.305 -0.574 0.186
H 1.852 -3.117 1.647
C -2.221 1.251 -1.718
H 1.009 -2.472 -0.380
C -1.002 0.940 -0.870

SMILES: NCc1ccnc(C(=O)O)n1